Reaction enthalpies from bond strengths, computed (gas phase, 298.15 K, bond dissociation enthalpies in kJ/mol, machine-learned potential, ±1.9 kJ/mol)

CC(=O)OC=CC#N + hydrogen ([H][H]) → N#CC=COC=O + methane (C); broken C-C in CC(=O)OC=CC#N 407, H-H in hydrogen ([H][H]) 435; formed C-H in N#CC=COC=O 421, C-H in methane (C) 438; ΔH 842 - 859 = -17 kJ/mol

CC(C)(C)C=CC#N + hydrogen ([H][H]) → C=CC(C)(C)C + hydrogen cyanide (C#N); broken C-C in CC(C)(C)C=CC#N 556, H-H in hydrogen ([H][H]) 435; formed C-H in C=CC(C)(C)C 463, C-H in hydrogen cyanide (C#N) 528; ΔH 991 - 991 = 0 kJ/mol